**Conformers, calculated (gas phase, atoms numbered as in the SMILES, hydrogens last, ±0.004 eV)**

CS[C@H](O)CC(=O)CCc1ccccc1:

| conformer | shape | relative energy (eV) |
| --- | --- | --- |
| 1 | C1-S2-C3-O4 -62°; S2-C3-O4-H20 175°; S2-C3-C5-C6 -178°; C3-C5-C6-O7 -8°; C5-C6-C8-C9 -106°; hydrogen bond O4-H···O7 2.07 Å | 0.000 |
| 2 | C1-S2-C3-O4 -62°; S2-C3-O4-H20 175°; S2-C3-C5-C6 -179°; C3-C5-C6-O7 -6°; C5-C6-C8-C9 -106°; hydrogen bond O4-H···O7 2.06 Å | 0.001 |
| 3 | C1-S2-C3-O4 59°; S2-C3-O4-H20 176°; S2-C3-C5-C6 178°; C3-C5-C6-O7 -2°; C5-C6-C8-C9 105°; hydrogen bond O4-H···O7 2.01 Å | 0.016 |
| 4 | C1-S2-C3-O4 -61°; S2-C3-O4-H20 -71°; S2-C3-C5-C6 72°; C3-C5-C6-O7 20°; C5-C6-C8-C9 83°; hydrogen bond O4-H···O7 1.95 Å | 0.051 |

CC(C)/C(O)=C/C(=O)CN(C)C:

| conformer | shape | relative energy (eV) |
| --- | --- | --- |
| 1 | C1-C2-C4-O5 63°; C2-C4-O5-H20 180°; C4-C6-C7-O8 1°; C6-C7-C9-N10 33°; C7-C9-N10-C11 70°; hydrogen bond O5-H···O8 1.64 Å | 0.000 |
| 2 | C1-C2-C4-O5 -66°; C2-C4-O5-H20 179°; C4-C6-C7-O8 -1°; C6-C7-C9-N10 -30°; C7-C9-N10-C11 -70°; hydrogen bond O5-H···O8 1.64 Å | 0.009 |
| 3 | C1-C2-C4-O5 -170°; C2-C4-O5-H20 -179°; C4-C6-C7-O8 0°; C6-C7-C9-N10 -32°; C7-C9-N10-C11 -70°; hydrogen bond O5-H···O8 1.64 Å | 0.009 |
| 4 | C1-C2-C4-O5 -173°; C2-C4-O5-H20 -179°; C4-C6-C7-O8 -1°; C6-C7-C9-N10 -33°; C7-C9-N10-C11 168°; hydrogen bond O5-H···O8 1.64 Å | 0.010 |
| 5 | C1-C2-C4-O5 61°; C2-C4-O5-H20 180°; C4-C6-C7-O8 0°; C6-C7-C9-N10 -179°; C7-C9-N10-C11 65°; hydrogen bond O5-H···O8 1.65 Å | 0.076 |

C=C/C=C(/C#CC)C(=O)c1ccco1:

| conformer | shape | relative energy (eV) |
| --- | --- | --- |
| 1 | C1-C2-C3-C4 -179°; C3-C4-C8-O9 -40°; C4-C8-C10-C11 -8° | 0.000 |
| 2 | C1-C2-C3-C4 -39°; C3-C4-C8-O9 120°; C4-C8-C10-C11 176° | 0.176 |
| 3 | C1-C2-C3-C4 -37°; C3-C4-C8-O9 108°; C4-C8-C10-C11 -5° | 0.185 |
| 4 | C1-C2-C3-C4 -37°; C3-C4-C8-O9 105°; C4-C8-C10-C11 -5° | 0.185 |
| 5 | C1-C2-C3-C4 -42°; C3-C4-C8-O9 -68°; C4-C8-C10-C11 174° | 0.225 |